**Geometry, computed (gas phase, Å, at the energy minimum)**

**C#CC/C(=N/C[C@@H]1CO1)OC, C8H11NO2**

Rotational constants (GHz): 2.382, 0.655, 0.608

22
C#CC/C(=N/C[C@@H]1CO1)OC C8H11NO2
C -1.5121 0.4813 2.5325
C 0.1446 1.2489 -1.4705
C -1.5318 -1.3148 0.6474
C 0.7828 0.9267 -2.7457
C -1.3124 -0.8921 2.0807
C 2.1625 -0.2329 -0.1138
O 0.8775 -0.8075 -0.3370
C 1.3103 0.6527 -3.7934
H 0.7799 1.9404 -0.9129
H -1.7961 1.2289 1.8046
H -0.8729 -2.1555 0.4253
H -0.8098 1.7407 -1.6391
H -2.5634 -1.6551 0.5543
C -0.1440 0.0310 -0.6255
O -0.1908 -0.0514 2.3509
H 2.1254 0.4357 0.7455
H 1.7647 0.4139 -4.7225
H 2.5272 0.2892 -0.9970
H 2.8212 -1.0659 0.1065
N -1.3352 -0.1974 -0.2593
H -1.7849 0.6708 3.5621
H -1.4427 -1.6877 2.8068

**C#CC/C(=N\C[C@@H]1CO1)OC, C8H11NO2**

Rotational constants (GHz): 1.328, 0.887, 0.635

22
C#CC/C(=N\C[C@@H]1CO1)OC C8H11NO2
O 0.6100 1.9720 0.6690
H 2.0029 -1.8889 3.7630
C -1.7802 -0.4350 -2.1406
C 0.2368 -1.3073 -0.7453
C -1.1185 -1.4901 -1.3810
N 0.5959 0.0885 -0.6040
H 0.9725 -1.7805 -1.3971
H 0.2549 -1.8530 0.2030
O -2.1987 -0.7528 -0.8045
H -2.4934 -0.6988 -2.9101
C 1.3105 2.6026 -0.4011
H -1.2209 -0.4996 1.3965
H 1.4934 3.6176 -0.0663
C 0.3034 0.6767 0.4782
C -0.3772 0.1133 1.7079
H -1.3710 -2.5200 -1.6118
H 2.2454 2.0838 -0.5997
H -1.2834 0.5201 -2.2381
H 0.7092 2.5976 -1.3074
H -0.7640 0.9469 2.2902
C 1.3230 -1.3224 3.1770
C 0.5495 -0.6708 2.5224